## Bonds broken and formed, computed (isolated molecules, 298.15 K, bond dissociation enthalpies in kcal/mol, ±0.7 kcal/mol)

O=C(O)CCC(C(=O)O)c1ccc([N+](=O)[O-])cc1 + CCl → C + O=C(O)CC(Cl)C(C(=O)O)c1ccc([N+](=O)[O-])cc1
Broken: H-C in O=C(O)CCC(C(=O)O)c1ccc([N+](=O)[O-])cc1 99.4, C-Cl in CCl 83.6
Formed: H-C in C 104.7, C-Cl in O=C(O)CC(Cl)C(C(=O)O)c1ccc([N+](=O)[O-])cc1 83.6
ΔH = 183.0 - 188.3 = -5.3 kcal/mol